Computed geometry (gas phase, Å, at the energy minimum)

**N#C[C@@H]1CCC(=O)[C@@H](C#N)C1, C8H8N2O**

19
C8H8N2O
H -1.197 -1.153 -1.031
N 2.992 0.379 -1.096
O -0.903 2.190 -1.618
C -0.136 -1.061 -0.792
C -0.692 0.294 1.267
N -0.907 -3.103 1.881
H 0.194 0.167 -2.561
C 0.032 -0.946 0.727
H 1.098 -0.872 0.962
C -0.178 1.567 0.587
H 0.370 -1.947 -1.170
H -1.763 0.183 1.085
H -0.741 2.442 0.901
C 0.410 0.196 -1.494
H 0.874 1.718 0.844
C -0.477 -2.155 1.377
C -0.282 1.438 -0.910
H -0.552 0.366 2.344
C 1.857 0.299 -1.302

Rotational constants (GHz): 1.701, 0.845, 0.689

**N#C[C@@H]1CCC(=O)[C@H](C#N)C1, C8H8N2O**

19
C8H8N2O
O -1.299 -0.730 2.344
C -0.537 -0.670 1.413
H -0.584 1.673 -0.112
H 1.495 -0.047 1.318
H -1.353 -2.353 0.418
H -0.604 -1.640 -1.895
N 0.242 1.351 -3.528
C 0.339 0.811 -2.510
H -1.633 -0.432 -1.144
C 0.440 0.129 -1.218
H 1.413 -0.369 -1.192
C -0.538 -1.650 0.265
C -0.662 -0.925 -1.076
N 0.394 2.182 3.224
C 0.373 1.149 -0.077
H 0.404 -2.204 0.291
C 0.514 0.437 1.280
H 1.158 1.895 -0.182
C 0.437 1.392 2.382

Rotational constants (GHz): 1.889, 0.771, 0.580